Calculated positions (Å) and forces (kJ/mol/Å, ±0.9), distorted molecules. Atoms in the order of the SMILES, hydrogens last

# S/C=C/C=C\C=C/c1ccccc1

Energy above the relaxed shape: 197.2 kJ/mol

25
positions, forces
S -4.387 0.681 -4.469 89.1 96.1 -165.9
C -3.838 0.317 -2.938 -99.1 -225.9 353.1
C -2.646 0.390 -2.321 208.3 146.9 -170.9
C -2.295 -0.025 -0.978 -117.2 14.1 0.1
C -1.151 0.112 -0.302 159.6 214.8 -469.6
C 0.076 0.786 -0.903 -808.4 -132.6 -146.7
C 1.185 0.791 -0.364 772.8 -32.4 328.7
C 1.683 0.080 0.846 16.9 279.5 -31.6
C 2.533 0.718 1.709 254.5 286.6 168.8
C 3.014 0.164 2.943 -1.4 -83.9 -88.3
C 2.652 -1.154 3.213 -40.2 -7.2 104.6
C 1.743 -1.760 2.319 235.2 -168.5 489.2
C 1.319 -1.128 1.277 -455.9 -332.1 -600.3
H -3.157 1.177 -4.840 -87.2 -18.0 -19.1
H -4.621 -0.238 -2.333 64.6 78.7 -70.3
H -1.824 0.888 -2.946 -97.7 -72.6 93.6
H -3.114 -0.398 -0.395 -46.3 -41.8 9.9
H -1.070 -0.206 0.635 17.2 -122.3 357.7
H -0.087 1.343 -1.785 -14.7 41.6 -75.6
H 1.989 1.346 -0.824 10.1 26.6 -12.9
H 2.944 1.770 1.508 -85.4 -149.4 -3.1
H 3.736 0.640 3.620 -49.3 23.5 -59.5
H 2.938 -1.695 4.166 -16.5 78.2 -133.8
H 1.419 -2.734 2.604 -30.7 -60.3 -27.5
H 0.649 -1.789 0.525 121.8 160.5 169.3

# C=CC[C@H]1C[C@H]1/C=C/C1CC1

Energy above the relaxed shape: 1112.7 kJ/mol

27
positions, forces
C 1.571 -2.369 1.372 -17.4 -503.8 770.2
C 2.234 -2.183 0.314 -111.0 1229.3 560.2
C 2.196 -0.721 -0.112 160.0 325.5 -117.7
C 2.012 0.469 1.014 -16.3 -358.8 -130.2
C 1.633 1.823 0.723 -383.9 -487.1 -312.8
C 0.486 0.958 1.433 370.0 -118.2 -306.7
C -0.565 0.197 0.651 1778.2 -813.5 2531.6
C -1.222 0.452 -0.148 -1666.6 1420.9 -2506.3
C -2.476 0.185 -0.801 27.4 -450.6 3.8
C -3.496 1.141 -1.228 323.5 -812.8 -261.8
C -2.578 0.305 -2.345 -642.4 -346.8 559.4
H 1.675 -3.507 1.662 -116.8 174.6 -19.2
H 1.477 -1.760 2.347 -14.4 -39.5 -223.7
H 2.206 -2.696 -0.391 62.3 -865.0 -1013.4
H 1.555 -0.389 -0.985 -29.3 -112.6 101.2
H 3.147 -0.603 -0.692 3.2 57.5 84.3
H 2.701 0.303 1.802 28.8 -9.3 90.3
H 1.435 1.839 -0.336 1.5 152.6 -9.6
H 1.941 2.473 1.367 200.1 443.4 254.4
H 0.698 0.883 2.458 -128.5 13.6 138.2
H -0.866 -0.717 1.188 36.5 -25.9 34.1
H -0.781 1.715 -0.696 -117.5 -269.4 94.0
H -2.816 -0.850 -0.310 8.0 193.6 -141.2
H -3.330 2.034 -1.147 174.9 915.6 78.5
H -4.421 0.818 -1.298 -408.8 -128.8 16.1
H -2.006 0.730 -2.983 413.1 306.0 -325.9
H -3.181 -0.537 -2.791 65.7 109.5 52.2

# Cc1ccc([C@@H]2CC[C@H](F)CC2)cc1

Energy above the relaxed shape: 551.7 kJ/mol

31
positions, forces
C 2.844 3.711 1.629 -28.0 -445.7 -627.4
C 1.736 2.604 1.254 552.7 104.4 -170.4
C 0.430 2.760 1.429 -129.7 13.5 29.9
C -0.406 1.776 0.895 -27.6 -314.9 21.6
C 0.108 0.479 0.323 23.7 777.2 214.6
C -0.910 -0.372 -0.212 649.9 -584.1 -50.4
C -0.628 -1.885 0.504 -96.1 457.6 300.1
C -1.629 -2.850 0.042 -80.3 -241.7 401.0
C -1.530 -3.096 -1.386 -445.3 420.9 -119.1
F -0.332 -3.449 -1.767 235.4 -121.4 -58.5
C -1.795 -1.625 -2.046 -296.8 -153.8 -399.9
C -0.699 -0.616 -1.697 -862.8 235.9 188.5
C 1.537 0.577 0.125 -546.2 -829.6 -287.4
C 2.286 1.537 0.465 464.8 485.6 288.1
H 3.788 3.265 1.764 83.6 -30.4 82.8
H 2.405 4.217 2.281 -257.0 412.4 641.7
H 2.929 4.424 0.816 8.6 -18.0 -59.2
H 0.147 3.654 1.983 -67.1 -31.8 -17.4
H -1.473 1.781 1.143 22.6 27.7 -36.9
H -1.842 -0.125 -0.022 -410.1 138.1 100.9
H -0.638 -1.555 1.692 -44.8 -131.1 -262.5
H 0.358 -2.231 0.393 131.3 -11.0 -68.2
H -2.651 -2.573 0.517 131.2 -52.5 -152.7
H -1.347 -3.833 0.525 -47.9 62.5 -7.3
H -2.328 -3.771 -1.711 45.6 -14.9 -24.4
H -2.983 -1.190 -2.090 301.3 -103.7 144.5
H -1.923 -1.885 -3.189 122.4 54.5 155.5
H 0.156 -0.867 -2.012 637.8 -200.3 -181.1
H -0.981 0.348 -2.127 21.3 -4.2 -56.7
H 1.792 -0.416 -0.334 104.8 118.3 10.2
H 3.432 1.544 0.339 -197.4 -19.3 0.0

# C[C@H](CO)ON=O

Energy above the relaxed shape: 143.8 kJ/mol

14
positions, forces
C 0.412 -1.423 -0.608 -2.5 3.6 -3.7
C -0.072 -0.239 0.198 -3.8 13.4 13.7
C -1.234 0.477 -0.454 -89.9 -274.9 -122.8
O -1.925 1.367 0.295 477.9 602.0 177.7
O 0.977 0.750 0.301 -3.3 7.8 0.4
N 1.740 0.519 1.475 2.1 -1.4 4.3
O 2.614 1.292 1.564 2.9 3.2 0.6
H 1.266 -1.888 -0.122 1.9 1.2 0.8
H 0.713 -1.105 -1.606 -0.4 -0.8 0.7
H -0.378 -2.167 -0.700 -0.1 2.6 0.5
H -0.347 -0.531 1.212 -0.4 -1.0 0.0
H -0.937 0.809 -1.453 3.5 28.1 3.2
H -2.065 -0.220 -0.562 48.4 -104.7 -75.1
H -0.982 2.172 0.428 -436.1 -279.0 -0.3